Bonds broken and formed (calculated, gas phase, 298.15 K, bond dissociation enthalpies in kJ/mol, ±2 kJ/mol):

C=C(C)C1C=C1C1CC1 + hydrogen fluoride (F) -> C=C(C)C1C=C1F + cyclopropane (C1CC1)
Broken: C-C in C=C(C)C1C=C1C1CC1 458.8, F-H in hydrogen fluoride (F) 570.3
Formed: C-F in C=C(C)C1C=C1F 466.4, C-H in cyclopropane (C1CC1) 454.7
ΔH = 1029.1 - 921.1 = 108.0 kJ/mol